**Bonds broken and formed (calculated, gas phase, 298.15 K, bond dissociation enthalpies in kJ/mol, machine-learned potential, ±1.9 kJ/mol)**

C=CCOCCN + hydrogen chloride (Cl) -> NCCOCCl + ethylene (C=C); broken C-C in C=CCOCCN 405, Cl-H in hydrogen chloride (Cl) 431; formed C-Cl in NCCOCCl 350, C-H in ethylene (C=C) 462; ΔH 836 - 812 = 24 kJ/mol